**Calculated geometry (gas phase, Å, at the energy minimum)**

21
C7H12N2
H 1.6340 1.2310 0.9575
H -1.6574 -0.6547 -1.0037
H -0.6525 1.8448 0.1299
C 0.4665 -0.5762 0.5136
C -0.2724 0.2667 1.5172
C -1.0737 1.4614 1.0585
C 1.6338 -0.5466 -1.5542
H 1.5678 -0.2302 -2.5939
H -1.0382 2.2558 1.8040
H -0.8009 -0.5902 -2.5487
N -3.5830 0.8306 0.6404
N 0.3902 -0.2258 -0.8723
H 1.8198 -0.0798 2.2174
C -0.7282 -0.9071 -1.5098
C 1.2276 0.3427 1.4208
H -0.6077 -2.0002 -1.4890
H -0.6805 -0.2575 2.3697
C -2.4789 1.1220 0.8213
H 0.5221 -1.6425 0.7360
H 2.4591 -0.0195 -1.0801
H 1.8525 -1.6246 -1.5345

Structure: CN(C)[C@H]1C[C@H]1CC#N

23
C7H13NO2
C -0.5974 -0.8840 0.2266
H -1.7418 0.6547 -0.8740
C 0.7700 -0.1290 -1.9273
H 1.8848 0.2797 2.1035
O 0.4129 1.9388 -3.0715
H -0.8143 -1.8160 0.7458
O 0.4022 2.0214 -0.8573
H 0.8739 -0.4669 -2.9547
H 1.1070 -1.3097 2.2512
H -2.4978 -1.0033 -0.9172
C -1.6056 -0.4132 -0.7785
H -1.0440 -0.1770 2.7784
H 1.7389 -0.2667 -1.4399
C -0.2882 -0.9808 -1.2415
H -0.3346 -1.9858 -1.6370
C -0.7376 0.6162 2.0859
H 0.3996 1.3658 -0.1075
N 0.1073 0.0958 1.0143
H -0.1879 1.3729 2.6425
C 1.3290 -0.4844 1.5635
C 0.5022 1.3664 -2.0170
H 1.9483 -0.8663 0.7553
H -1.6268 1.0713 1.6564

Structure: CN(C)[C@H]1C[C@H]1CC(=O)O

23
C7H13NO2
C -2.2554 -1.6223 0.6894
H -1.1311 0.4182 -1.6980
H -1.7743 -2.3671 1.3206
C 2.0198 0.8330 0.1549
H -2.7456 -0.8804 1.3387
H 0.8117 -2.3810 0.7441
N -1.2717 -1.0199 -0.1917
H 1.3590 -1.1416 1.9731
C -1.8903 -0.0352 -1.0654
H -3.0238 -2.1131 0.0940
O 2.4849 3.0634 -0.4579
H -2.3890 0.7653 -0.4974
C -0.2041 -0.4341 0.5570
C 1.7270 1.9882 -0.7641
H 2.2496 3.7492 -1.0949
H 3.0757 0.5818 0.0336
H 1.1742 -0.7636 -1.0962
H -0.4708 0.3908 1.2232
H -2.6356 -0.5246 -1.6906
C 0.9004 -1.3402 1.0150
O 0.9365 1.9939 -1.6705
C 1.1373 -0.3522 -0.0977
H 1.9155 1.1917 1.1808

Structure: CN(C)[C@H]1C[C@@H]1CC(=O)O

24
C7H15NO
H -0.8568 1.6758 -3.3323
O -0.7957 -0.1897 -2.5922
H -1.2194 1.8515 1.5178
C -0.2753 1.3530 1.3518
H 1.0076 -2.3174 2.6567
C -0.3340 1.1511 -2.5349
H 0.4751 1.4981 2.1140
H -0.3789 2.8776 -1.2774
H -1.6756 1.7290 -0.9727
C 0.9740 -1.8964 0.0585
H 1.3786 -1.3656 -0.8038
H 1.7278 -2.6042 0.3993
H 0.0308 -0.9106 3.0990
C 0.1967 1.2140 -0.0717
C -0.2951 0.0120 0.6857
H -0.6898 -2.2237 2.1463
H 1.2723 1.2444 -0.1994
C -0.6093 1.8120 -1.1953
N 0.6748 -0.9503 1.1171
H -0.3869 -0.6689 -1.8687
H -1.2747 -0.3788 0.4006
C 0.2272 -1.6393 2.3152
H 0.7385 1.1963 -2.7547
H 0.0881 -2.4700 -0.2590

Structure: CN(C)[C@H]1C[C@@H]1CCO

20
C6H12ClN
H 1.4000 1.0801 -1.8488
C -0.0294 -1.1790 -1.8362
H 0.7681 -1.8550 -2.1407
H -0.2379 -0.0335 3.1762
C -0.7405 0.7559 1.2468
C 1.5916 0.3767 -1.0246
H 0.6806 -0.7331 1.8197
N 0.4086 -0.4020 -0.6886
H -0.2881 -0.5420 -2.6953
H -2.7456 0.1480 0.4684
C 0.2305 0.1705 2.2180
H 2.3924 -0.2957 -1.3283
H -1.1076 1.7389 1.5063
H 1.9186 0.9410 -0.1549
C -1.7267 -0.1830 0.5953
Cl 1.5743 1.3121 2.5691
C -0.6429 0.4497 -0.2228
H -1.5995 -1.2357 0.8060
H -0.9422 1.2543 -0.8961
H -0.9043 -1.7682 -1.5696

Structure: CN(C)[C@H]1C[C@H]1CCl

20
C6H12ClN
H 1.3039 -0.6202 -1.6700
C -0.3414 0.0244 0.2276
H 1.5167 -2.4160 1.4789
C -0.4983 1.1572 1.1956
H 2.0713 -1.9800 -0.8322
H 0.8804 1.7097 -0.4427
Cl -0.9372 1.5540 -2.8416
C -0.1444 1.4261 -0.2487
H -2.1752 1.7271 -0.8551
H -0.2121 -2.5155 1.0928
H -1.1276 3.1318 -1.1180
H -1.2596 -0.4674 -0.1034
H -1.4940 1.4090 1.5305
N 0.8160 -0.8057 0.3513
H 0.3660 -1.3610 2.3117
C 1.1526 -1.4041 -0.9306
C 0.6066 -1.8304 1.3598
H 0.3601 -2.0740 -1.2963
H 0.2895 1.2880 1.9212
C -1.1734 2.0469 -1.1308

Structure: CN(C)[C@H]1C[C@@H]1CCl